# Calculated proton affinities (isolated molecules, 298.15 K, ±0.6 kcal/mol)

## CC(=O)NC(C)(C)CCN

{"ion_formed": "CC(=O)NC(C)(C)CC[NH3+]", "atom": "N", "proton_affinity_kcal_per_mol": 237.3}
{"ion_formed": "CC(=[OH+])NC(C)(C)CCN", "atom": "O", "proton_affinity_kcal_per_mol": 228.9}

## COC(=O)c1cccc(S(=O)(=O)NCCN)c1

{"ion_formed": "COC(=O)c1cccc(S(=O)(=O)NCC[NH3+])c1", "atom": "N", "proton_affinity_kcal_per_mol": 227.0}
{"ion_formed": "COC(=[OH+])c1cccc(S(=O)(=O)NCCN)c1", "atom": "O", "proton_affinity_kcal_per_mol": 200.8}
{"ion_formed": "C[OH+]C(=O)c1cccc(S(=O)(=O)NCCN)c1", "atom": "O", "proton_affinity_kcal_per_mol": 180.5}

## CC(=O)NCNC(=O)NC[N+](=O)[O-]

{"ion_formed": "CC(=[OH+])NCNC(=O)NC[N+](=O)[O-]", "atom": "O", "proton_affinity_kcal_per_mol": 221.0}
{"ion_formed": "CC(=O)NCNC(=[OH+])NC[N+](=O)[O-]", "atom": "O", "proton_affinity_kcal_per_mol": 217.5}